## Computed conformers (isolated molecules, atoms numbered as in the SMILES, hydrogens last, from a machine-learned potential, ±0.4 kJ/mol)

### C=C[C@@H](Cl)OC(=O)CCF

conformer: shape, ΔE (kJ/mol)
- 1: C1-C2-C3-Cl4 115°; C2-C3-O5-C6 157°; C3-O5-C6-O7 -3°; O5-C6-C8-C9 151°; C6-C8-C9-F10 -70°, 0.00
- 2: C1-C2-C3-Cl4 116°; C2-C3-O5-C6 156°; C3-O5-C6-O7 -3°; O5-C6-C8-C9 178°; C6-C8-C9-F10 -179°, 0.75
- 3: C1-C2-C3-Cl4 -125°; C2-C3-O5-C6 156°; C3-O5-C6-O7 -4°; O5-C6-C8-C9 152°; C6-C8-C9-F10 -70°, 0.84
- 4: C1-C2-C3-Cl4 116°; C2-C3-O5-C6 156°; C3-O5-C6-O7 -1°; O5-C6-C8-C9 48°; C6-C8-C9-F10 60°, 2.39
- 5: C1-C2-C3-Cl4 6°; C2-C3-O5-C6 154°; C3-O5-C6-O7 -4°; O5-C6-C8-C9 177°; C6-C8-C9-F10 -180°, 4.16

### C=C[C@@H](Cl)OC(=O)CNC(C)=O

- 1: C1-C2-C3-Cl4 116°; C2-C3-O5-C6 156°; C3-O5-C6-O7 -3°; O5-C6-C8-N9 176°; C6-C8-N9-C10 -175°, 0.00
- 2: C1-C2-C3-Cl4 115°; C2-C3-O5-C6 157°; C3-O5-C6-O7 -3°; O5-C6-C8-N9 168°; C6-C8-N9-C10 -74°, 1.59
- 3: C1-C2-C3-Cl4 -132°; C2-C3-O5-C6 142°; C3-O5-C6-O7 -1°; O5-C6-C8-N9 -14°; C6-C8-N9-C10 78°, 3.30
- 4: C1-C2-C3-Cl4 9°; C2-C3-O5-C6 153°; C3-O5-C6-O7 -4°; O5-C6-C8-N9 177°; C6-C8-N9-C10 -176°, 3.38
- 5: C1-C2-C3-Cl4 119°; C2-C3-O5-C6 155°; C3-O5-C6-O7 1°; O5-C6-C8-N9 21°; C6-C8-N9-C10 64°, 6.52

### C=C[C@@H](Cl)OC(=O)CSC

- 1: C1-C2-C3-Cl4 116°; C2-C3-O5-C6 161°; C3-O5-C6-O7 -7°; O5-C6-C8-S9 -83°; C6-C8-S9-C10 -63°, 0.00
- 2: C1-C2-C3-Cl4 -128°; C2-C3-O5-C6 149°; C3-O5-C6-O7 0°; O5-C6-C8-S9 83°; C6-C8-S9-C10 68°, 0.77
- 3: C1-C2-C3-Cl4 9°; C2-C3-O5-C6 150°; C3-O5-C6-O7 0°; O5-C6-C8-S9 89°; C6-C8-S9-C10 70°, 3.42
- 4: C1-C2-C3-Cl4 117°; C2-C3-O5-C6 157°; C3-O5-C6-O7 -4°; O5-C6-C8-S9 169°; C6-C8-S9-C10 69°, 4.24
- 5: C1-C2-C3-Cl4 -123°; C2-C3-O5-C6 156°; C3-O5-C6-O7 -4°; O5-C6-C8-S9 168°; C6-C8-S9-C10 69°, 5.22